# Calculated geometry (gas phase, Å, at the energy minimum)

## COC(=O)/C=C\C=N\c1ccc(N)cc1, C11H12N2O2

Rotational constants (GHz): 1.737, 0.205, 0.185

27
COC(=O)/C=C\C=N\c1ccc(N)cc1 C11H12N2O2
H 1.1764 4.8326 -2.3222
C 2.4471 2.3724 0.5296
C -0.4863 -1.4170 1.0338
C 1.9426 1.3025 1.1694
C -2.5601 -3.1941 0.3645
H -3.8042 -4.7601 0.7052
H -0.8526 -2.0049 3.0504
H -3.5990 -4.3917 -0.9027
H -2.1366 -2.6454 -1.6686
C 0.8455 0.4562 0.7303
H 3.2610 2.9260 0.9740
N -3.6277 -4.0300 0.0358
C 2.2371 4.5959 -2.3338
C -1.8720 -2.4938 -0.6298
O 2.6292 4.0151 -1.0863
H 2.4380 3.9072 -3.1502
H -2.7089 -3.5430 2.4788
C 1.9758 2.8815 -0.7737
C -1.1543 -2.1418 2.0217
N 0.5460 -0.5592 1.4567
C -2.1883 -3.0046 1.6974
H 2.3763 1.0132 2.1184
O 1.1350 2.3894 -1.4888
C -0.8508 -1.6165 -0.3015
H -0.3172 -1.1081 -1.0927
H 2.8313 5.4963 -2.4351
H 0.3166 0.7219 -0.1807

## NCc1cccc(NCF)c1, C8H11FN2

Rotational constants (GHz): 2.271, 0.588, 0.488

22
NCc1cccc(NCF)c1 C8H11FN2
H -1.1203 -3.1088 0.9783
H 1.9027 2.0557 -0.0969
N -1.9509 -2.6004 0.7028
C 1.1487 1.3441 0.2044
C -0.4157 -0.4157 -0.3145
H -1.9842 -1.4202 2.5004
N 1.0677 0.3626 -2.0357
H -2.7446 -3.1732 0.9548
H 2.3680 0.8697 -3.5220
H -2.9608 -0.8528 1.1557
C -0.3156 0.4684 1.9173
H -0.6638 0.4724 2.9415
C 0.6039 0.4493 -0.7165
H 0.3918 0.0317 -2.7014
C 0.6901 1.3375 1.5169
C 2.0589 1.2112 -2.5385
H 1.1209 2.0275 2.2290
F 1.6260 2.5392 -2.6982
H 2.9079 1.2520 -1.8605
C -2.0084 -1.3226 1.4098
H -0.8385 -1.1194 -1.0198
C -0.8839 -0.4080 0.9932

## C[Si](C)(C)/C=C/[C@H](O)c1ccc(F)cc1, C12H17FOSi

Rotational constants (GHz): 0.976, 0.219, 0.197

32
C[Si](C)(C)/C=C/[C@H](O)c1ccc(F)cc1 C12H17FOSi
H -0.8789 -5.0028 0.4343
H -0.9306 -2.0756 2.5462
C -0.2341 3.5604 -1.5335
H 2.2897 0.4563 -0.8692
C 1.1841 2.1413 -0.1773
H -2.9669 -3.2404 -1.0390
H -2.6131 -1.5394 -1.3486
F -0.5979 5.7787 -0.8541
C 0.7846 4.4314 0.4827
C -0.1204 -4.2482 0.2203
C 0.4542 -1.3145 -0.3175
H 0.3629 -4.5216 -0.7190
H 3.0620 0.0101 1.3026
H 0.2000 -0.0062 1.3276
O 2.7508 0.8951 1.1022
H 0.9314 5.2625 1.1561
H 2.0189 3.0505 1.5687
H -2.4494 -2.7781 1.9952
C 1.7966 0.7805 0.0539
H 0.2073 1.5163 -1.9834
C 0.7393 -0.2267 0.4099
C -2.1663 -2.5292 -1.2481
H -1.7269 -2.7967 -2.2102
Si -0.8810 -2.5457 0.1077
H -0.8639 3.7258 -2.3946
C -0.0140 4.5879 -0.6326
H -2.1078 -1.0779 1.6886
C -1.6599 -2.0714 1.7352
C 1.3857 3.1955 0.7074
H 1.0402 -1.4588 -1.2258
H 0.6318 -4.2941 1.0085
C 0.3719 2.3350 -1.2946